Calculated conformers (isolated molecules, atoms numbered as in the SMILES, hydrogens last, ±0.1 kcal/mol)

Nc1ccc(/C=C\C=C\[N+](=O)[O-])cc1

| conformer | shape | relative energy (kcal/mol) |
| --- | --- | --- |
| 1 | H15-N1-C2-C3 -158°; C4-C5-C6-C7 35°; C6-C7-C8-C9 -174°; C8-C9-N10-O11 -2° | 0.00 |
| 2 | H15-N1-C2-C3 25°; C4-C5-C6-C7 147°; C6-C7-C8-C9 175°; C8-C9-N10-O11 -178° | 0.09 |
| 3 | H15-N1-C2-C3 26°; C4-C5-C6-C7 -140°; C6-C7-C8-C9 34°; C8-C9-N10-O11 0° | 4.17 |
| 4 | H15-N1-C2-C3 157°; C4-C5-C6-C7 39°; C6-C7-C8-C9 35°; C8-C9-N10-O11 2° | 4.30 |

Nc1ccc(/C=C/C=C/c2ccco2)cc1

| conformer | shape | relative energy (kcal/mol) |
| --- | --- | --- |
| 1 | H17-N1-C2-C3 -157°; C4-C5-C6-C7 1°; C6-C7-C8-C9 -179°; C8-C9-C10-C11 -179° | 0.00 |
| 2 | H17-N1-C2-C3 -156°; C4-C5-C6-C7 -180°; C6-C7-C8-C9 -180°; C8-C9-C10-C11 0° | 1.16 |
| 3 | H17-N1-C2-C3 -157°; C4-C5-C6-C7 172°; C6-C7-C8-C9 179°; C8-C9-C10-C11 -4° | 1.21 |
| 4 | H17-N1-C2-C3 -27°; C4-C5-C6-C7 -12°; C6-C7-C8-C9 -27°; C8-C9-C10-C11 178° | 3.38 |

Nc1ccc(/C=C\C=C/c2ccco2)cc1

| conformer | shape | relative energy (kcal/mol) |
| --- | --- | --- |
| 1 | H17-N1-C2-C3 -27°; C4-C5-C6-C7 -36°; C6-C7-C8-C9 171°; C8-C9-C10-C11 178° | 0.00 |
| 2 | H17-N1-C2-C3 -157°; C4-C5-C6-C7 144°; C6-C7-C8-C9 174°; C8-C9-C10-C11 178° | 0.04 |
| 3 | H17-N1-C2-C3 -26°; C4-C5-C6-C7 32°; C6-C7-C8-C9 -165°; C8-C9-C10-C11 21° | 0.10 |

Nc1ccc(/C=C\C=C\c2ccco2)cc1

| conformer | shape | relative energy (kcal/mol) |
| --- | --- | --- |
| 1 | H17-N1-C2-C3 157°; C4-C5-C6-C7 -37°; C6-C7-C8-C9 176°; C8-C9-C10-C11 -179° | 0.00 |
| 2 | H17-N1-C2-C3 -27°; C4-C5-C6-C7 -144°; C6-C7-C8-C9 -175°; C8-C9-C10-C11 -4° | 1.08 |
| 3 | H17-N1-C2-C3 -157°; C4-C5-C6-C7 38°; C6-C7-C8-C9 -176°; C8-C9-C10-C11 -1° | 1.11 |
| 4 | H17-N1-C2-C3 156°; C4-C5-C6-C7 91°; C6-C7-C8-C9 180°; C8-C9-C10-C11 0° | 3.09 |
| 5 | H17-N1-C2-C3 -157°; C4-C5-C6-C7 40°; C6-C7-C8-C9 34°; C8-C9-C10-C11 180° | 4.10 |